Computed vibrations (gas phase, harmonic)

N#Cc1ccc(Cc2nnn[nH]2)nn1, C7H5N7:

Harmonic vibrations (cm^-1): 31, 59, 72, 117, 154, 233, 278, 291, 334, 370, 435, 504, 547, 570, 640, 663, 704, 744, 752, 761, 811, 851, 870, 953, 1002, 1006, 1064, 1070, 1080, 1105, 1122, 1163, 1198, 1231, 1256, 1270, 1321, 1356, 1394, 1454, 1470, 1481, 1587, 1598, 1626, 2294, 3054, 3133, 3207, 3222, 3626
Zero-point energy: 341.7 kJ/mol
Entropy at 298.15 K (vibrations below 60 cm^-1 counted as 60): 439.4 J/(mol K)
Rotational constants (GHz): 2.148, 0.338, 0.308

N#Cc1ccc(F)c(B(O)OCN)c1, C8H8BFN2O2:

Harmonic vibrations (cm^-1): 41, 58, 85, 106, 111, 145, 167, 252, 266, 279, 348, 412, 414, 431, 456, 475, 514, 565, 572, 627, 641, 676, 694, 754, 758, 815, 847, 878, 941, 950, 953, 979, 1064, 1103, 1145, 1166, 1216, 1242, 1278, 1286, 1305, 1351, 1377, 1404, 1431, 1480, 1519, 1530, 1628, 1654, 1673, 2282, 3092, 3154, 3208, 3210, 3225, 3535, 3628, 3870
Zero-point energy: 426.3 kJ/mol
Entropy at 298.15 K (vibrations below 60 cm^-1 counted as 60): 475.6 J/(mol K)
Rotational constants (GHz): 1.022, 0.421, 0.305

N#Cc1ccc(F)cc1SC/C=N\c1cc2ccccc2cn1, C18H12FN3S:

Harmonic vibrations (cm^-1): 23, 33, 46, 54, 82, 98, 117, 137, 170, 177, 206, 236, 251, 269, 272, 319, 380, 386, 406, 416, 429, 443, 448, 467, 497, 515, 519, 569, 594, 603, 625, 636, 688, 697, 708, 726, 732, 755, 766, 794, 799, 841, 866, 883, 898, 899, 922, 924, 948, 956, 967, 969, 982, 1002, 1032, 1037, 1071, 1142, 1145, 1154, 1176, 1194, 1203, 1221, 1242, 1253, 1284, 1293, 1298, 1304, 1353, 1368, 1421, 1423, 1429, 1468, 1473, 1480, 1514, 1530, 1614, 1618, 1626, 1640, 1674, 1696, 2278, 3082, 3111, 3153, 3177, 3181, 3181, 3194, 3197, 3203, 3207, 3220, 3224
Zero-point energy: 675.5 kJ/mol
Entropy at 298.15 K (vibrations below 60 cm^-1 counted as 60): 584.4 J/(mol K)
Rotational constants (GHz): 0.367, 0.238, 0.203

N#Cc1ccc(NCc2cccs2)cc1/C=N/c1cccnc1, C18H14N4S:

Harmonic vibrations (cm^-1): 10, 19, 26, 28, 50, 66, 79, 112, 128, 150, 165, 196, 237, 259, 276, 300, 334, 349, 404, 415, 422, 445, 475, 495, 518, 537, 542, 551, 569, 613, 619, 629, 662, 674, 679, 710, 716, 721, 737, 764, 788, 820, 833, 844, 871, 876, 894, 918, 939, 955, 966, 970, 997, 999, 1024, 1039, 1060, 1063, 1097, 1099, 1120, 1135, 1180, 1202, 1213, 1230, 1241, 1252, 1269, 1281, 1286, 1322, 1348, 1356, 1372, 1400, 1408, 1455, 1467, 1482, 1499, 1508, 1514, 1548, 1580, 1613, 1615, 1628, 1651, 1678, 2269, 3055, 3065, 3103, 3176, 3179, 3180, 3188, 3202, 3209, 3210, 3226, 3234, 3256, 3617
Zero-point energy: 740.2 kJ/mol
Entropy at 298.15 K (vibrations below 60 cm^-1 counted as 60): 610.7 J/(mol K)
Rotational constants (GHz): 0.297, 0.153, 0.115

N#Cc1ccc(NCc2cccs2)cc1/C=N\c1cccnc1, C18H14N4S:

Harmonic vibrations (cm^-1): 16, 29, 35, 47, 65, 80, 88, 108, 130, 141, 190, 196, 244, 250, 274, 301, 332, 406, 413, 428, 433, 460, 470, 486, 515, 538, 558, 560, 570, 578, 617, 626, 635, 691, 708, 712, 724, 735, 753, 774, 794, 810, 834, 836, 846, 867, 879, 914, 931, 950, 956, 967, 973, 992, 1032, 1038, 1058, 1059, 1090, 1107, 1115, 1130, 1151, 1198, 1206, 1226, 1240, 1260, 1262, 1264, 1290, 1318, 1350, 1357, 1371, 1406, 1433, 1448, 1466, 1486, 1505, 1507, 1520, 1550, 1580, 1610, 1615, 1627, 1654, 1696, 2270, 3057, 3093, 3121, 3170, 3178, 3182, 3188, 3208, 3209, 3210, 3222, 3226, 3252, 3610
Zero-point energy: 741.0 kJ/mol
Entropy at 298.15 K (vibrations below 60 cm^-1 counted as 60): 602.5 J/(mol K)
Rotational constants (GHz): 0.389, 0.197, 0.153

N#Cc1ccc(NS(=O)(=O)c2ccc3ccnnc3c2)cc1, C15H10N4O2S:

Harmonic vibrations (cm^-1): 13, 22, 37, 64, 89, 114, 144, 165, 175, 182, 255, 269, 280, 303, 338, 359, 398, 412, 451, 471, 476, 485, 515, 520, 546, 552, 558, 583, 611, 647, 654, 672, 685, 724, 756, 794, 801, 817, 836, 844, 870, 875, 889, 914, 938, 970, 977, 989, 994, 997, 1038, 1040, 1091, 1118, 1132, 1171, 1196, 1201, 1208, 1224, 1256, 1270, 1291, 1298, 1300, 1328, 1386, 1415, 1427, 1442, 1464, 1476, 1526, 1548, 1579, 1623, 1626, 1658, 1661, 2280, 3184, 3190, 3192, 3207, 3212, 3212, 3216, 3218, 3230, 3562
Zero-point energy: 602.5 kJ/mol
Entropy at 298.15 K (vibrations below 60 cm^-1 counted as 60): 562.9 J/(mol K)
Rotational constants (GHz): 0.369, 0.185, 0.140